## Isomers (calculated, gas phase, 298.15 K, ±0.2 kcal/mol)

### C15H18ClNO4

isomer: ΔH relative to the lowest isomer listed (kcal/mol)
O=C(O)[C@]1(Oc2cccc(Cl)n2)CCC[C@@H]2COCC[C@H]21: 0.0
O=C(O)[C@]1(Oc2cccc(Cl)n2)CCC[C@@H]2COCC[C@@H]21: 0.8
O=C(O)[C@]1(Oc2cccc(Cl)n2)CCC[C@H]2COCC[C@@H]21: 1.9
O=C(O)[C@]1(Oc2cccc(Cl)n2)CCC[C@H]2COCC[C@H]21: 2.4

### C5H8FNO2

CC(=O)N[C@H]1O[C@H]1CF: 0.0
CC(=O)N[C@H]1O[C@@H]1CF: 0.4

### C18H27N

CC(C)c1ccc(N(C)[C@@]23CCC[C@@H]2CCC3)cc1: 0.0
CC(C)c1ccc(N(C)[C@@]23CCC[C@H]2CCC3)cc1: 13.0

### C9H13Cl

C#CC[C@H]1CC[C@@H](CCl)C1: 0.0
C#CC[C@H]1CC[C@H](CCl)C1: 0.1